## Computed tautomeric equilibria (isolated molecules, 298.15 K, machine-learned potential, ±2 kJ/mol)

| tautomer A | tautomer B | ΔH (A to B) (kJ/mol) | ΔG (A to B) (kJ/mol) |
| --- | --- | --- | --- |
| O=C1OC(C2CC2)CC1CO | OCC1=C(O)OC(C2CC2)C1 | 106.2 | 102.0 |